## Conformers of C#C[C@@]1(O)CCN[C@@H]2N[C@@](CN)(OC(F)(F)F)[C@@]21F, computed (gas phase, atoms numbered as in the SMILES, hydrogens last, ±0.4 kJ/mol)

conformer	shape	ΔE (kJ/mol)
1	C2-C3-O4-H21 -180°; N9-C10-C11-N12 58°; C10-C11-N12-H31 91°; N9-C10-O13-C14 -175°; C10-O13-C14-F15 84°; hydrogen bond O4-H···N7 2.01 Å	0.00
2	C2-C3-O4-H21 -60°; N9-C10-C11-N12 -43°; C10-C11-N12-H31 -154°; N9-C10-O13-C14 -37°; C10-O13-C14-F15 -162°; hydrogen bond O4-H···N12 1.77 Å; hydrogen bond N7-H···O4 2.17 Å	7.84
3	C2-C3-O4-H21 -62°; N9-C10-C11-N12 -172°; C10-C11-N12-H31 -56°; N9-C10-O13-C14 -71°; C10-O13-C14-F15 35°; hydrogen bond O4-H···N12 1.83 Å	10.64
4	C2-C3-O4-H21 170°; N9-C10-C11-N12 57°; C10-C11-N12-H31 59°; N9-C10-O13-C14 -175°; C10-O13-C14-F15 -36°; hydrogen bond O4-H···N7 1.95 Å	13.15